Calculated geometry and vibrations of CC(C)[C@]1(S)C[C@@]1(O)NO, C6H13NO2S (gas phase, Å, at the energy minimum)

Frequencies (harmonic, cm-1): 64, 90, 107, 179, 206, 213, 233, 248, 249, 262, 330, 345, 372, 422, 433, 464, 481, 542, 573, 621, 819, 832, 862, 896, 926, 935, 939, 966, 979, 1025, 1058, 1062, 1129, 1156, 1190, 1241, 1279, 1298, 1353, 1354, 1378, 1407, 1424, 1428, 1490, 1491, 1498, 1508, 1512, 1516, 2711, 3033, 3036, 3061, 3109, 3112, 3115, 3117, 3136, 3235, 3503, 3776, 3785
Zero-point energy: 120.2 kcal/mol
Entropy at 298.15 K (vibrations below 60 cm^-1 counted as 60): 443.6 J/(mol K)
Rotational constants (GHz): 1.516, 0.941, 0.827

23
C6H13NO2S
H -2.2094 -1.8417 0.8981
C 0.1044 -0.2704 -0.4451
C 2.4847 0.4636 -0.1038
N -2.3100 -0.8291 -0.7002
C 0.9193 0.3195 1.8636
H 1.2657 -0.6861 2.1036
C -0.3654 0.2693 -1.7827
C 1.0422 0.6015 0.3701
H 2.5676 0.6599 -1.1725
H -2.0720 1.1814 0.8003
H 3.1259 1.1681 0.4252
H 1.5224 1.0268 2.4323
H -0.5410 -2.4333 -1.0696
H -3.1451 -0.4429 -1.1276
O -2.7356 -1.0710 0.6587
H -0.0202 1.2580 -2.0527
H 0.7158 1.6277 0.1929
O -1.7248 1.3995 -0.0717
C -1.3170 0.1928 -0.6344
S 0.4508 -2.0304 -0.2688
H -0.1147 0.4049 2.1984
H 2.8643 -0.5414 0.0822
H -0.5079 -0.4266 -2.5963